## Computed bond strengths (gas phase, 298.15 K, machine-learned potential, ±1.8 kJ/mol)

### CSSCB(O)O

bond,radicals formed,bond dissociation enthalpy (kJ/mol)
C-S,CS[S] + [CH2]B(O)O,235.5
C-S,[CH3] + OB(O)CS[S],241.8
S-S,C[S] + OB(O)C[S],268.0
C-H,CSS[CH]B(O)O + [H],374.1
C-H,[CH2]SSCB(O)O + [H],402.3
C-B,[CH2]SSC + O[B]O,417.1
O-H,CSSCB([O])O + [H],482.6
B-O,CSSC[B]O + [OH],627.8

### CSSCBr

bond,radicals formed,bond dissociation enthalpy (kJ/mol)
C-S,CS[S] + [CH2]Br,239.9
C-S,[CH3] + [S]SCBr,254.1
C-Br,[CH2]SSC + [Br],266.5
S-S,C[S] + [S]CBr,275.0
C-H,CSS[CH]Br + [H],395.2
C-H,[CH2]SSCBr + [H],402.4

### CSSCC(=O)O

bond,radicals formed,bond dissociation enthalpy (kJ/mol)
C-S,CS[S] + [CH2]C(=O)O,222.1
C-S,[CH3] + O=C(O)CS[S],254.1
S-S,C[S] + O=C(O)C[S],274.4
C-C,[CH2]SSC + O=[C]O,355.8
C-H,CSS[CH]C(=O)O + [H],367.4
C-H,[CH2]SSCC(=O)O + [H],401.9
C-O,CSSC[C]=O + [OH],451.7
O-H,CSSCC([O])=O + [H],455.6

### CSSCC(C)(C)C

bond,radicals formed,bond dissociation enthalpy (kJ/mol)
C-S,[CH3] + CC(C)(C)CS[S],244.8
C-S,CS[S] + [CH2]C(C)(C)C,248.2
S-S,C[S] + CC(C)(C)C[S],266.0
C-C,[CH2]SSC + C[C](C)C,339.7
C-C,CSSC[C](C)C + [CH3],355.8
C-H,CSS[CH]C(C)(C)C + [H],397.2
C-H,[CH2]SSCC(C)(C)C + [H],398.2
C-H,[CH2]C(C)(C)CSSC + [H],428.9

### CSSCC(F)(F)F

bond,radicals formed,bond dissociation enthalpy (kJ/mol)
C-S,CS[S] + [CH2]C(F)(F)F,247.0
C-S,[CH3] + FC(F)(F)CS[S],255.5
S-S,C[S] + FC(F)(F)C[S],271.1
C-C,[CH2]SSC + F[C](F)F,387.4
C-H,CSS[CH]C(F)(F)F + [H],402.2
C-H,[CH2]SSCC(F)(F)F + [H],402.4
C-F,CSSC[C](F)F + [F],524.4

### CSSCC(F)F

bond,radicals formed,bond dissociation enthalpy (kJ/mol)
C-S,CS[S] + [CH2]C(F)F,249.1
C-S,[CH3] + FC(F)CS[S],249.6
S-S,C[S] + FC(F)C[S],270.7
C-C,[CH2]SSC + F[CH]F,370.3
C-H,CSS[CH]C(F)F + [H],397.7
C-H,[CH2]SSCC(F)F + [H],400.1
C-H,CSSC[C](F)F + [H],419.7
C-F,CSSC[CH]F + [F],497.4

### CSSCC1CC1

bond,radicals formed,bond dissociation enthalpy (kJ/mol)
C-S,CS[S] + [CH2]C1CC1,236.8
C-S,[CH3] + [S]SCC1CC1,245.7
S-S,C[S] + [S]CC1CC1,271.7
C-H,CSS[CH]C1CC1 + [H],388.9
C-C,[CH2]SSC + [CH]1CC1,390.9
C-H,[CH2]SSCC1CC1 + [H],399.3
C-H,CSSC[C]1CC1 + [H],446.4
C-H,CSSCC1[CH]C1 + [H],455.0

### CSSCC1CCC1

bond,radicals formed,bond dissociation enthalpy (kJ/mol)
C-S,[CH3] + [S]SCC1CCC1,244.3
C-S,CS[S] + [CH2]C1CCC1,245.8
S-S,C[S] + [S]CC1CCC1,271.6
C-C,[CH2]SSC + [CH]1CCC1,358.0
C-H,CSS[CH]C1CCC1 + [H],392.5
C-H,[CH2]SSCC1CCC1 + [H],397.8
C-H,CSSC[C]1CCC1 + [H],403.9
C-H,CSSCC1C[CH]C1 + [H],418.2
C-H,CSSCC1[CH]CC1 + [H],419.6